Relaxed molecules: computed positions (pm); atoms in the order of the SMILES, hydrogens last

atom x y z
C1 -192.1 -172.1 -45.0
O2 -118.5 -57.4 -2.2
C3 3.5 -33.2 -55.1
C4 47.2 -104.2 -179.1
Br5 -49.2 -36.1 -334.2
N6 81.9 51.8 -3.5
C7 35.3 118.8 115.8
C8 146.9 202.5 172.7
F9 187.6 296.9 87.8
F10 253.4 128.8 205.2
F11 105.4 264.2 284.4
H12 -211.3 -169.0 -152.0
H13 -286.0 -167.7 8.8
H14 -139.5 -263.7 -18.3
H15 151.9 -82.8 -195.9
H16 28.8 -211.1 -176.9
H17 -48.2 185.4 94.1
H18 3.2 49.0 193.2

SMILES: CO/C(CBr)=N\CC(F)(F)F


atom x y z
C1 119.4 -276.2 433.0
O2 130.7 -314.9 297.6
C3 50.6 -250.4 208.6
C4 60.7 -292.8 75.9
C5 -17.0 -233.4 -21.8
C6 -106.6 -130.3 9.1
C7 -186.7 -63.1 -99.1
C8 -100.3 25.5 -189.4
C9 -21.8 132.8 -115.6
Br10 -147.9 259.3 -30.8
P11 105.9 210.5 -223.6
C12 170.8 342.5 -114.8
C13 3.1 310.9 -337.4
C14 -115.1 -89.3 141.4
C15 -37.8 -148.4 241.7
H16 189.6 -338.0 488.0
H17 18.5 -293.4 470.5
H18 145.4 -171.0 446.4
H19 129.5 -372.6 52.1
H20 -8.2 -267.6 -124.3
H21 -234.9 -138.4 -161.8
H22 -265.8 -3.1 -54.2
H23 -27.0 -37.2 -241.1
H24 -162.8 72.0 -265.8
H25 30.3 89.1 -30.3
H26 221.3 297.7 -29.2
H27 244.4 399.9 -170.9
H28 92.2 408.9 -79.4
H29 -51.2 246.1 -406.1
H30 -67.6 373.9 -283.4
H31 69.5 373.9 -396.4
H32 -183.1 -9.4 167.9
H33 -47.6 -113.6 343.3

SMILES: COc1ccc(CC[C@H](Br)P(C)C)cc1


atom x y z
C1 -11.0 311.9 200.9
C2 -51.2 257.7 86.0
C3 26.1 265.3 -41.8
C4 66.0 127.9 -94.3
O5 149.3 152.3 -207.8
C6 -53.3 47.2 -135.6
C7 -88.8 -76.2 -97.8
C8 -21.4 -170.8 0.1
C9 -102.0 -300.9 2.6
C10 121.4 -204.1 -44.3
C11 -20.5 -112.4 141.7
H12 -70.1 303.1 290.9
H13 82.0 366.8 207.5
H14 -144.8 203.0 83.1
H15 -33.0 314.4 -119.5
H16 117.0 324.0 -27.6
H17 123.5 76.6 -17.1
H18 162.8 68.4 -252.5
H19 -116.0 97.4 -208.8
H20 -179.3 -115.3 -143.4
H21 -105.2 -346.7 -96.2
H22 -204.5 -282.3 34.8
H23 -57.1 -372.2 71.8
H24 185.5 -116.1 -45.8
H25 165.7 -276.4 24.3
H26 121.3 -247.9 -144.2
H27 22.6 -184.5 211.5
H28 37.4 -20.4 147.7
H29 -122.0 -89.7 174.4

SMILES: C=CC[C@H](O)/C=C\C(C)(C)C


atom x y z
C1 247.8 6.6 -210.1
C2 122.8 -28.2 -143.4
C3 19.8 -57.6 -87.9
C4 -103.9 -92.9 -18.3
C5 -91.7 -71.4 130.7
O6 -70.9 -187.8 196.4
N7 -98.0 37.1 194.9
C8 -118.6 160.0 120.1
H9 234.9 7.5 -318.2
H10 281.9 105.2 -179.1
H11 325.6 -65.6 -185.7
H12 -128.7 -197.3 -36.3
H13 -186.0 -31.8 -56.1
H14 -62.2 -163.7 289.5
H15 -39.9 175.9 46.1
H16 -214.7 160.0 68.2
H17 -118.0 243.6 189.3

SMILES: CC#CC/C(O)=N\C


atom x y z
C1 -226.6 -253.0 50.5
O2 -94.2 -214.4 11.9
C3 -40.8 -118.0 87.5
O4 -96.2 -68.9 182.6
C5 96.8 -79.1 40.1
C6 94.0 48.5 -43.0
F7 227.8 79.3 -69.3
O8 30.1 21.9 -160.0
C9 15.7 133.7 -247.8
O10 36.7 157.9 16.2
C11 90.7 196.6 142.2
H12 -254.9 -332.3 -17.8
H13 -294.4 -168.4 41.5
H14 -227.2 -288.2 153.2
H15 159.9 -63.0 127.1
H16 139.6 -157.0 -22.3
H17 -53.6 206.4 -206.7
H18 112.2 180.4 -266.1
H19 -23.3 92.7 -340.3
H20 199.2 203.6 137.3
H21 49.1 294.5 163.2
H22 59.8 126.9 219.9

SMILES: COC(=O)CC(F)(OC)OC


atom x y z
C1 8.6 -24.6 -244.8
C2 -26.6 -139.6 -187.5
C3 -127.1 -151.6 -77.3
C4 -68.1 -214.0 49.2
N5 37.5 -135.9 110.7
C6 166.7 -176.0 105.6
O7 260.5 -114.9 153.4
C8 4.6 -13.6 182.4
C9 5.6 110.1 96.3
C10 -110.2 183.5 73.4
C11 -104.4 295.9 -8.3
N12 7.3 339.1 -66.8
C13 118.6 268.8 -42.9
C14 123.2 155.2 36.7
H15 -34.8 69.5 -213.5
H16 82.0 -21.7 -324.1
H17 19.7 -231.9 -220.8
H18 -169.3 -53.6 -54.8
H19 -209.7 -215.8 -109.2
H20 -26.4 -312.0 25.3
H21 -147.3 -229.7 122.9
H22 179.1 -272.0 53.5
H23 78.3 -2.9 262.0
H24 -94.0 -26.6 227.4
H25 -204.5 153.6 117.5
H26 -193.9 353.8 -27.8
H27 208.7 305.4 -90.4
H28 216.1 102.0 52.1

SMILES: C=CCCN(C=O)Cc1ccncc1


atom x y z
N1 -96.0 -166.6 4.7
C2 -136.0 -56.2 -43.6
C3 -59.1 72.7 -56.9
C4 73.9 68.0 8.2
C5 200.4 51.5 -38.2
C6 286.1 52.0 76.6
C7 204.9 68.2 183.7
O8 75.0 77.7 144.3
C9 -278.3 -54.4 -95.6
O10 -327.9 43.9 -143.7
O11 -341.8 -170.7 -83.3
H12 0.4 -161.2 37.6
H13 -120.1 153.3 -16.1
H14 -47.7 94.6 -163.0
H15 228.9 41.2 -141.3
H16 393.1 42.2 78.7
H17 222.5 75.2 289.4
H18 -278.1 -231.4 -41.6

SMILES: N=C(Cc1ccco1)C(=O)O


atom x y z
F1 36.6 -406.4 296.9
C2 52.1 -291.6 228.8
C3 104.3 -296.3 100.7
C4 119.6 -177.0 31.5
C5 83.8 -54.6 88.3
C6 97.2 70.0 3.8
C7 101.5 200.4 82.4
Cl8 242.5 208.5 191.9
C9 -14.8 82.2 -98.2
C10 12.9 131.6 -225.7
C11 -88.6 148.2 -319.2
C12 -219.7 116.1 -285.8
C13 -248.3 67.1 -158.8
C14 -146.5 50.0 -65.7
C15 32.4 -54.2 217.7
C16 15.9 -172.7 289.0
H17 131.8 -391.3 57.3
H18 159.7 -179.0 -69.0
H19 191.3 62.8 -51.3
H20 12.3 213.9 143.1
H21 110.1 284.4 14.2
H22 115.1 156.5 -251.9
H23 -65.4 185.9 -417.8
H24 -298.8 128.7 -358.3
H25 -350.0 41.4 -132.3
H26 -169.3 9.9 32.2
H27 5.8 38.8 266.0
H28 -23.4 -173.3 389.6

SMILES: Fc1ccc([C@H](CCl)c2ccccc2)cc1